Vibrations, computed (isolated molecules, harmonic)

CC(C)([C@@H](Br)[Si@](C)(CF)CCl)n1ncnc1[C@](Cl)(B(O)O)[N+](=O)[O-], C10H17BBrCl2FN4O4Si

Vibrational wavenumbers, cm⁻¹: 21, 23, 39, 43, 48, 65, 87, 96, 106, 116, 126, 130, 138, 145, 152, 158, 168, 186, 189, 200, 206, 213, 231, 238, 248, 268, 273, 296, 305, 326, 341, 363, 383, 392, 420, 448, 470, 513, 534, 540, 593, 625, 640, 647, 680, 695, 699, 710, 733, 751, 755, 767, 793, 802, 840, 846, 849, 863, 908, 916, 936, 948, 961, 1004, 1009, 1018, 1025, 1033, 1109, 1132, 1136, 1158, 1166, 1182, 1201, 1230, 1249, 1260, 1270, 1297, 1329, 1335, 1339, 1349, 1382, 1392, 1416, 1436, 1448, 1458, 1459, 1465, 1468, 1484, 1494, 1508, 1514, 1528, 1547, 1627, 3043, 3050, 3070, 3075, 3080, 3081, 3117, 3128, 3143, 3144, 3151, 3152, 3190, 3193, 3274, 3499, 3862
Zero-point energy: 185.7 kcal/mol
Entropy at 298.15 K (vibrations below 60 cm^-1 counted as 60): 747.2 J/(mol K)
Rotational constants (GHz): 0.246, 0.124, 0.106

C=Cc1cncc(NC(C)=O)c1, C9H10N2O

Vibrational wavenumbers, cm⁻¹: 40, 51, 54, 78, 120, 208, 232, 251, 338, 361, 430, 452, 518, 535, 543, 571, 619, 678, 688, 740, 760, 894, 934, 946, 951, 955, 975, 1016, 1024, 1038, 1058, 1085, 1178, 1198, 1250, 1287, 1303, 1336, 1350, 1405, 1443, 1470, 1478, 1493, 1500, 1567, 1625, 1641, 1682, 1762, 3055, 3130, 3137, 3153, 3161, 3167, 3169, 3246, 3255, 3635
Zero-point energy: 110.4 kcal/mol
Entropy at 298.15 K (vibrations below 60 cm^-1 counted as 60): 449.8 J/(mol K)
Rotational constants (GHz): 1.544, 0.622, 0.445

C#Cc1occc1C[C@@H](OCO)C(F)(F)F, C10H9F3O3

Vibrational wavenumbers, cm⁻¹: 17, 38, 59, 61, 88, 104, 135, 156, 177, 206, 259, 305, 318, 330, 391, 405, 433, 476, 522, 562, 572, 596, 598, 611, 632, 689, 693, 703, 759, 776, 858, 874, 909, 910, 1012, 1044, 1068, 1082, 1095, 1118, 1157, 1168, 1185, 1216, 1239, 1266, 1291, 1306, 1318, 1330, 1384, 1394, 1436, 1452, 1455, 1488, 1529, 1535, 1637, 2171, 3057, 3064, 3071, 3118, 3121, 3261, 3292, 3461, 3824
Zero-point energy: 112.7 kcal/mol
Entropy at 298.15 K (vibrations below 60 cm^-1 counted as 60): 523.4 J/(mol K)
Rotational constants (GHz): 0.762, 0.354, 0.310

CC(C)(C)CSSCF, C6H13FS2

Vibrational wavenumbers, cm⁻¹: 41, 57, 83, 95, 190, 212, 237, 256, 280, 290, 323, 344, 388, 400, 406, 467, 528, 715, 736, 774, 858, 933, 943, 954, 957, 962, 1029, 1049, 1050, 1163, 1222, 1264, 1290, 1307, 1318, 1348, 1400, 1403, 1426, 1452, 1469, 1484, 1491, 1493, 1511, 1513, 1525, 3024, 3026, 3030, 3039, 3066, 3100, 3102, 3104, 3107, 3110, 3112, 3113, 3146
Zero-point energy: 115.4 kcal/mol
Entropy at 298.15 K (vibrations below 60 cm^-1 counted as 60): 450.5 J/(mol K)
Rotational constants (GHz): 1.952, 0.644, 0.595

CCOc1csc(C(=O)C[C@@H]2C[C@H]2NC2CCC2)n1, C14H20N2O2S

Vibrational wavenumbers, cm⁻¹: 11, 22, 36, 45, 54, 69, 81, 91, 106, 151, 171, 180, 206, 256, 262, 278, 307, 308, 350, 374, 405, 453, 471, 484, 492, 516, 602, 615, 634, 684, 732, 743, 749, 778, 794, 808, 818, 833, 849, 870, 898, 908, 917, 932, 952, 960, 981, 992, 1003, 1008, 1052, 1066, 1078, 1099, 1109, 1122, 1141, 1152, 1185, 1190, 1198, 1210, 1213, 1233, 1246, 1249, 1252, 1261, 1263, 1275, 1304, 1326, 1342, 1364, 1375, 1387, 1398, 1421, 1446, 1451, 1469, 1478, 1485, 1492, 1494, 1506, 1513, 1516, 1521, 1567, 1738, 3036, 3040, 3047, 3048, 3063, 3072, 3074, 3077, 3082, 3113, 3119, 3124, 3128, 3134, 3143, 3147, 3185, 3240, 3269, 3501
Zero-point energy: 204.5 kcal/mol
Entropy at 298.15 K (vibrations below 60 cm^-1 counted as 60): 604.6 J/(mol K)
Rotational constants (GHz): 0.598, 0.158, 0.137

CC(=O)CCC(=N)[N+](=O)[O-], C5H8N2O3

Vibrational wavenumbers, cm⁻¹: 34, 53, 63, 101, 139, 215, 255, 302, 387, 393, 449, 472, 531, 596, 664, 688, 775, 832, 884, 946, 970, 984, 1016, 1048, 1092, 1198, 1220, 1253, 1280, 1370, 1381, 1399, 1412, 1459, 1464, 1474, 1486, 1618, 1768, 1781, 3043, 3048, 3077, 3103, 3114, 3125, 3166, 3452
Zero-point energy: 86.6 kcal/mol
Entropy at 298.15 K (vibrations below 60 cm^-1 counted as 60): 426.3 J/(mol K)
Rotational constants (GHz): 3.024, 0.716, 0.675